Conformers, computed (gas phase, atoms numbered as in the SMILES, hydrogens last, ±0.1 kcal/mol):

CS(=O)(=O)COC(=N)CC(F)F

conformer: shape, ΔE (kcal/mol)
- 1: C1-S2-C5-O6 110°; S2-C5-O6-C7 -79°; C5-O6-C7-N8 -10°; O6-C7-C9-C10 -90°; C7-C9-C10-F11 174°, 0.00
- 2: C1-S2-C5-O6 -110°; S2-C5-O6-C7 80°; C5-O6-C7-N8 2°; O6-C7-C9-C10 -56°; C7-C9-C10-F11 -179°, 0.85
- 3: C1-S2-C5-O6 83°; S2-C5-O6-C7 -93°; C5-O6-C7-N8 2°; O6-C7-C9-C10 58°; C7-C9-C10-F11 61°, 1.03
- 4: C1-S2-C5-O6 113°; S2-C5-O6-C7 -76°; C5-O6-C7-N8 -10°; O6-C7-C9-C10 -52°; C7-C9-C10-F11 87°, 1.97
- 5: C1-S2-C5-O6 -76°; S2-C5-O6-C7 96°; C5-O6-C7-N8 -4°; O6-C7-C9-C10 -118°; C7-C9-C10-F11 -65°, 2.25

CS(=O)(=O)COC(=N)CC1CCC1

- 1: C1-S2-C5-O6 110°; S2-C5-O6-C7 -79°; C5-O6-C7-N8 -5°; O6-C7-C9-C10 -70°; C7-C9-C10-C11 74°, 0.00
- 2: C1-S2-C5-O6 71°; S2-C5-O6-C7 -98°; C5-O6-C7-N8 -2°; O6-C7-C9-C10 -98°; C7-C9-C10-C11 70°, 0.85
- 3: C1-S2-C5-O6 57°; S2-C5-O6-C7 163°; C5-O6-C7-N8 5°; O6-C7-C9-C10 66°; C7-C9-C10-C11 -178°, 0.87
- 4: C1-S2-C5-O6 59°; S2-C5-O6-C7 172°; C5-O6-C7-N8 2°; O6-C7-C9-C10 175°; C7-C9-C10-C11 -70°, 1.06
- 5: C1-S2-C5-O6 -60°; S2-C5-O6-C7 -173°; C5-O6-C7-N8 -3°; O6-C7-C9-C10 -68°; C7-C9-C10-C11 -169°, 1.79

CS(=O)(=O)COC(=N)CCC(=O)O

- 1: C1-S2-C5-O6 -46°; S2-C5-O6-C7 -154°; C5-O6-C7-N8 -7°; O6-C7-C9-C10 -76°; C7-C9-C10-C11 54°; hydrogen bond O13-H···O3 1.92 Å, 0.00
- 2: C1-S2-C5-O6 72°; S2-C5-O6-C7 -97°; C5-O6-C7-N8 3°; O6-C7-C9-C10 -83°; C7-C9-C10-C11 58°; hydrogen bond O13-H···O3 2.07 Å, 0.83
- 3: C1-S2-C5-O6 71°; S2-C5-O6-C7 -98°; C5-O6-C7-N8 3°; O6-C7-C9-C10 89°; C7-C9-C10-C11 73°, 1.87
- 4: C1-S2-C5-O6 -107°; S2-C5-O6-C7 82°; C5-O6-C7-N8 1°; O6-C7-C9-C10 -86°; C7-C9-C10-C11 -73°, 2.07
- 5: C1-S2-C5-O6 66°; S2-C5-O6-C7 -167°; C5-O6-C7-N8 -1°; O6-C7-C9-C10 -47°; C7-C9-C10-C11 -56°, 2.78

CS(=O)(=O)COC(=N)CCN

- 1: C1-S2-C5-O6 112°; S2-C5-O6-C7 -77°; C5-O6-C7-N8 -5°; O6-C7-C9-C10 -74°; C7-C9-C10-N11 -60°; hydrogen bond N11-H···O4 2.23 Å, 0.00
- 2: C1-S2-C5-O6 89°; S2-C5-O6-C7 -90°; C5-O6-C7-N8 2°; O6-C7-C9-C10 -155°; C7-C9-C10-N11 -65°; hydrogen bond N8-H···N11 2.17 Å, 1.93
- 3: C1-S2-C5-O6 59°; S2-C5-O6-C7 172°; C5-O6-C7-N8 1°; O6-C7-C9-C10 154°; C7-C9-C10-N11 65°; hydrogen bond N8-H···N11 2.18 Å, 2.90
- 4: C1-S2-C5-O6 -79°; S2-C5-O6-C7 95°; C5-O6-C7-N8 0°; O6-C7-C9-C10 63°; C7-C9-C10-N11 -180°, 3.49
- 5: C1-S2-C5-O6 -75°; S2-C5-O6-C7 97°; C5-O6-C7-N8 -3°; O6-C7-C9-C10 -70°; C7-C9-C10-N11 179°, 3.99

CS(=O)(=O)COC(=N)COC(F)(F)F

- 1: C1-S2-C5-O6 86°; S2-C5-O6-C7 -90°; C5-O6-C7-N8 1°; O6-C7-C9-O10 -177°; C7-C9-O10-C11 -168°, 0.00
- 2: C1-S2-C5-O6 -74°; S2-C5-O6-C7 96°; C5-O6-C7-N8 -1°; O6-C7-C9-O10 177°; C7-C9-O10-C11 -102°, 0.09
- 3: C1-S2-C5-O6 89°; S2-C5-O6-C7 -90°; C5-O6-C7-N8 -1°; O6-C7-C9-O10 179°; C7-C9-O10-C11 -103°, 0.32
- 4: C1-S2-C5-O6 -66°; S2-C5-O6-C7 -100°; C5-O6-C7-N8 -13°; O6-C7-C9-O10 176°; C7-C9-O10-C11 -173°, 0.57
- 5: C1-S2-C5-O6 -60°; S2-C5-O6-C7 -177°; C5-O6-C7-N8 -2°; O6-C7-C9-O10 177°; C7-C9-O10-C11 180°, 0.81

C[S@](=O)CC(=N)OCB(O)O

- 1: C1-S2-C4-C5 64°; S2-C4-C5-N6 -92°; C4-C5-O7-C8 -169°; C5-O7-C8-B9 72°; O7-C8-B9-O10 -168°; hydrogen bond O11-H···O3 1.82 Å, 0.00
- 2: C1-S2-C4-C5 56°; S2-C4-C5-N6 54°; C4-C5-O7-C8 180°; C5-O7-C8-B9 -50°; O7-C8-B9-O10 -47°; hydrogen bond N6-H···O3 2.24 Å, 3.21
- 3: C1-S2-C4-C5 159°; S2-C4-C5-N6 -129°; C4-C5-O7-C8 -170°; C5-O7-C8-B9 67°; O7-C8-B9-O10 -169°; hydrogen bond O11-H···O3 1.88 Å, 4.12
- 4: C1-S2-C4-C5 -69°; S2-C4-C5-N6 103°; C4-C5-O7-C8 171°; C5-O7-C8-B9 -66°; O7-C8-B9-O10 153°, 7.01
- 5: C1-S2-C4-C5 65°; S2-C4-C5-N6 -91°; C4-C5-O7-C8 -167°; C5-O7-C8-B9 -78°; O7-C8-B9-O10 -122°; hydrogen bond O11-H···N6 1.90 Å, 8.26